Conformers, calculated (gas phase, atoms numbered as in the SMILES, hydrogens last, ±0.004 eV)

**CO/C(CC(F)F)=N/CCC#N**

conformer,shape,relative energy (eV)
1,C1-O2-C3-C4 178°; O2-C3-C4-C5 -75°; C3-C4-C5-F6 -65°; C3-N8-C9-C10 105°; N8-C9-C10-C11 -65°,0.000
2,C1-O2-C3-C4 -177°; O2-C3-C4-C5 82°; C3-C4-C5-F6 -179°; C3-N8-C9-C10 118°; N8-C9-C10-C11 175°,0.041
3,C1-O2-C3-C4 178°; O2-C3-C4-C5 -74°; C3-C4-C5-F6 -64°; C3-N8-C9-C10 -173°; N8-C9-C10-C11 -179°,0.049
4,C1-O2-C3-C4 -177°; O2-C3-C4-C5 76°; C3-C4-C5-F6 -177°; C3-N8-C9-C10 169°; N8-C9-C10-C11 -62°,0.062

**CO/C(CC(F)F)=N\CCC#N**

conformer,shape,relative energy (eV)
1,C1-O2-C3-C4 27°; O2-C3-C4-C5 85°; C3-C4-C5-F6 -65°; C3-N8-C9-C10 97°; N8-C9-C10-C11 -61°,0.000
2,C1-O2-C3-C4 1°; O2-C3-C4-C5 -101°; C3-C4-C5-F6 -178°; C3-N8-C9-C10 162°; N8-C9-C10-C11 -63°,0.026
3,C1-O2-C3-C4 3°; O2-C3-C4-C5 99°; C3-C4-C5-F6 179°; C3-N8-C9-C10 -179°; N8-C9-C10-C11 -179°,0.026
4,C1-O2-C3-C4 2°; O2-C3-C4-C5 99°; C3-C4-C5-F6 -65°; C3-N8-C9-C10 -169°; N8-C9-C10-C11 63°,0.026
5,C1-O2-C3-C4 4°; O2-C3-C4-C5 99°; C3-C4-C5-F6 -62°; C3-N8-C9-C10 172°; N8-C9-C10-C11 -64°,0.037

**C[P@@](C1CCCCC1)[C@@H](Nc1ccccc1)S(C)(=O)=O**

conformer,shape,relative energy (eV)
1,C1-P2-C3-C4 173°; C1-P2-C9-N10 167°; P2-C9-N10-C11 -109°; C9-N10-C11-C12 -28°; P2-C9-S17-C18 172°; P2 on C3 equatorial,0.000
2,C1-P2-C3-C4 18°; C1-P2-C9-N10 176°; P2-C9-N10-C11 -69°; C9-N10-C11-C12 161°; P2-C9-S17-C18 170°; P2 on C3 equatorial,0.060
3,C1-P2-C3-C4 -105°; C1-P2-C9-N10 179°; P2-C9-N10-C11 -136°; C9-N10-C11-C12 38°; P2-C9-S17-C18 168°; P2 on C3 equatorial,0.061
4,C1-P2-C3-C4 -178°; C1-P2-C9-N10 -30°; P2-C9-N10-C11 -145°; C9-N10-C11-C12 6°; P2-C9-S17-C18 57°; P2 on C3 equatorial,0.066
5,C1-P2-C3-C4 -79°; C1-P2-C9-N10 -29°; P2-C9-N10-C11 -148°; C9-N10-C11-C12 -148°; P2-C9-S17-C18 57°; P2 on C3 equatorial,0.081